Proton affinities, calculated (isolated molecules, 298.15 K, ±0.4 kcal/mol)

**O=C1NC(O)C1B(O)O**

ion formed,atom,proton affinity (kcal/mol)
OB(O)C1C(=[OH+])NC1O,O,208.1
O=C1NC([OH2+])C1B(O)O,O,192.4
O=C1NC(O)C1B(O)[OH2+],O,175.6

**[SiH3]OCCl**

ion formed,atom,proton affinity (kcal/mol)
[SiH3][OH+]CCl,O,178.5